**Conformers, calculated (gas phase, atoms numbered as in the SMILES, hydrogens last, machine-learned potential, ±0.1 kcal/mol)**

**CC[C@H](O)Cc1ncn[nH]1**

conformer,shape,energy above the lowest (kcal/mol)
1,C1-C2-C3-O4 -60°; C2-C3-O4-H17 -178°; C2-C3-C5-C6 -176°; C3-C5-C6-N7 -30°; hydrogen bond O4-H···N7 2.02 Å,0.00
2,C1-C2-C3-O4 -179°; C2-C3-O4-H17 51°; C2-C3-C5-C6 55°; C3-C5-C6-N7 -127°; hydrogen bond N10-H···O4 2.29 Å,0.54
3,C1-C2-C3-O4 62°; C2-C3-O4-H17 -179°; C2-C3-C5-C6 -174°; C3-C5-C6-N7 -33°; hydrogen bond O4-H···N7 2.03 Å,0.72
4,C1-C2-C3-O4 -61°; C2-C3-O4-H17 61°; C2-C3-C5-C6 -175°; C3-C5-C6-N7 135°; hydrogen bond N10-H···O4 2.22 Å,0.74
5,C1-C2-C3-O4 -63°; C2-C3-O4-H17 58°; C2-C3-C5-C6 58°; C3-C5-C6-N7 -130°; hydrogen bond N10-H···O4 2.25 Å,0.81

**CC[C@H](O)O/C(C)=C\c1cnc[nH]1**

conformer,shape,energy above the lowest (kcal/mol)
1,C1-C2-C3-O4 -62°; C2-C3-O4-H20 175°; C2-C3-O5-C6 -163°; C3-O5-C6-C7 76°; C6-C8-C9-C10 -175°,0.00
2,C1-C2-C3-O4 -59°; C2-C3-O4-H20 -55°; C2-C3-O5-C6 -156°; C3-O5-C6-C7 -43°; C6-C8-C9-C10 -176°,0.50
3,C1-C2-C3-O4 59°; C2-C3-O4-H20 176°; C2-C3-O5-C6 -66°; C3-O5-C6-C7 -43°; C6-C8-C9-C10 -176°,0.73
4,C1-C2-C3-O4 -67°; C2-C3-O4-H20 176°; C2-C3-O5-C6 -65°; C3-O5-C6-C7 -48°; C6-C8-C9-C10 -177°,0.80
5,C1-C2-C3-O4 -62°; C2-C3-O4-H20 -42°; C2-C3-O5-C6 -112°; C3-O5-C6-C7 74°; C6-C8-C9-C10 -170°; hydrogen bond N13-H···O4 2.08 Å,1.89

**CC[C@H](O)Oc1nn[nH]n1**

conformer,shape,energy above the lowest (kcal/mol)
1,C1-C2-C3-O4 -64°; C2-C3-O4-H17 170°; C2-C3-O5-C6 -176°; C3-O5-C6-N7 -6°; hydrogen bond O4-H···N7 2.15 Å,0.00
2,C1-C2-C3-O4 -177°; C2-C3-O4-H17 170°; C2-C3-O5-C6 -175°; C3-O5-C6-N7 -7°; hydrogen bond O4-H···N7 2.15 Å,0.03
3,C1-C2-C3-O4 -179°; C2-C3-O4-H17 170°; C2-C3-O5-C6 -174°; C3-O5-C6-N7 173°; hydrogen bond O4-H···N10 2.20 Å,1.31
4,C1-C2-C3-O4 -66°; C2-C3-O4-H17 170°; C2-C3-O5-C6 -175°; C3-O5-C6-N7 174°; hydrogen bond O4-H···N10 2.20 Å,1.33
5,C1-C2-C3-O4 -178°; C2-C3-O4-H17 -56°; C2-C3-O5-C6 69°; C3-O5-C6-N7 12°; hydrogen bond O4-H···N7 2.11 Å,2.33

**CC[C@H](O)c1c(Cl)cc(N)cc1NO**

conformer,shape,energy above the lowest (kcal/mol)
1,C1-C2-C3-O4 -60°; C2-C3-O4-H21 170°; C2-C3-C5-C6 -104°; C8-C9-N10-H23 -157°; C11-C12-N13-O14 -24°; hydrogen bond N13-H···O4 1.99 Å,0.00
2,C1-C2-C3-O4 -174°; C2-C3-O4-H21 55°; C2-C3-C5-C6 -106°; C8-C9-N10-H23 -25°; C11-C12-N13-O14 -22°; hydrogen bond N13-H···O4 1.98 Å,0.85
3,C1-C2-C3-O4 -59°; C2-C3-O4-H21 59°; C2-C3-C5-C6 -101°; C8-C9-N10-H23 -157°; C11-C12-N13-O14 -22°; hydrogen bond N13-H···O4 1.95 Å,1.06
4,C1-C2-C3-O4 -60°; C2-C3-O4-H21 -179°; C2-C3-C5-C6 -93°; C8-C9-N10-H23 157°; C11-C12-N13-O14 38°; hydrogen bond N13-H···O4 2.08 Å,2.08
5,C1-C2-C3-O4 -173°; C2-C3-O4-H21 170°; C2-C3-C5-C6 -109°; C8-C9-N10-H23 -25°; C11-C12-N13-O14 -22°; hydrogen bond N13-H···O4 2.01 Å,2.21

**CC[C@H](O)c1nc2c([nH]1)NC[C@@H]2S(C)(=O)=O**

conformer,shape,energy above the lowest (kcal/mol)
1,C1-C2-C3-O4 -64°; C2-C3-O4-H23 -47°; C2-C3-C5-N6 -35°; C11-C12-S13-C14 -171°,0.00
2,C1-C2-C3-O4 -64°; C2-C3-O4-H23 167°; C2-C3-C5-N6 -92°; C11-C12-S13-C14 -170°,0.05
3,C1-C2-C3-O4 61°; C2-C3-O4-H23 161°; C2-C3-C5-N6 -80°; C11-C12-S13-C14 -170°,0.14
4,C1-C2-C3-O4 -179°; C2-C3-O4-H23 48°; C2-C3-C5-N6 -90°; C11-C12-S13-C14 -172°,0.27
5,C1-C2-C3-O4 -65°; C2-C3-O4-H23 61°; C2-C3-C5-N6 -52°; C11-C12-S13-C14 -176°,2.28

**CC[C@H](O)c1nccnc1N(C)C**

conformer,shape,energy above the lowest (kcal/mol)
1,C1-C2-C3-O4 -61°; C2-C3-O4-H20 -98°; C2-C3-C5-N6 98°; N9-C10-N11-C12 112°; hydrogen bond O4-H···N6 2.02 Å,0.00
2,C1-C2-C3-O4 -175°; C2-C3-O4-H20 -70°; C2-C3-C5-N6 54°; N9-C10-N11-C12 -11°,0.25
3,C1-C2-C3-O4 64°; C2-C3-O4-H20 -107°; C2-C3-C5-N6 106°; N9-C10-N11-C12 114°; hydrogen bond O4-H···N6 1.97 Å,0.28
4,C1-C2-C3-O4 -59°; C2-C3-O4-H20 -168°; C2-C3-C5-N6 -13°; N9-C10-N11-C12 -109°,1.39
5,C1-C2-C3-O4 -60°; C2-C3-O4-H20 -77°; C2-C3-C5-N6 -90°; N9-C10-N11-C12 -56°,1.81